## Calculated torsional profiles (gas phase, the rest relaxed at each angle, atoms numbered as in the SMILES, hydrogens last, from a machine-learned potential, ±0.1 kcal/mol)

### CC(=O)O/N=C/[SiH3]

C1-C2-O4-N5 angle (degrees),torsional energy (kcal/mol)
0,0.3
30,0.9
60,4.5
90,7.4
120,5.4
150,1.1
180,0.5
210,1.1
240,5.4
270,7.4
300,4.5
330,0.9

### FCOC(F)(F)F

F1-C2-O3-C4 angle (degrees),torsional energy (kcal/mol)
0,5.6
30,3.6
60,0.7
90,0.0
120,1.2
150,2.2
180,2.5
210,2.2
240,1.2
270,0.0
300,0.7
330,3.6

### C#C[C@@H](Br)CC

C2-C3-C5-C6 angle (degrees),torsional energy (kcal/mol)
0,5.0
30,2.6
60,0.0
90,1.8
120,4.0
150,1.6
180,0.2
210,3.3
240,5.9
270,2.9
300,0.1
330,2.1

### Br[C@@H]1CC[C@@H]1c1ccncc1

C4-C5-C6-C7 angle (degrees),torsional energy (kcal/mol)
0,0.1
30,0.2
60,2.2
90,3.9
120,1.7
150,0.3
180,0.1
210,0.2
240,2.4
270,3.9
300,2.0
330,0.3

### O=C1CC[C@@H]1C(F)F

C4-C5-C6-F7 angle (degrees),torsional energy (kcal/mol)
0,2.5
30,2.5
60,1.4
90,2.7
120,5.4
150,4.1
180,1.7
210,2.4
240,5.2
270,3.8
300,0.5
330,0.6

### FC(F)(F)O[C@@H]1C=CCC1

F1-C2-O5-C6 angle (degrees),torsional energy (kcal/mol)
0,2.6
30,1.4
60,0.0
90,1.1
120,2.5
150,1.4
180,0.0
210,1.2
240,2.5
270,1.4
300,0.0
330,1.2